Conformers, computed (isolated molecules, atoms numbered as in the SMILES, hydrogens last, ±0.1 kcal/mol)

**N[C@@H]1CCN(Br)C1**

| conformer | shape | relative energy (kcal/mol) |
| --- | --- | --- |
| 1 | H8-N1-C2-C3 63° | 0.00 |
| 2 | H8-N1-C2-C3 -59° | 0.47 |
| 3 | H8-N1-C2-C3 -69° | 1.06 |
| 4 | H8-N1-C2-C3 -175° | 1.51 |

**CSC[C@@H](N)c1ccc(Cl)cc1**

| conformer | shape | relative energy (kcal/mol) |
| --- | --- | --- |
| 1 | C1-S2-C3-C4 73°; S2-C3-C4-N5 61°; C3-C4-N5-H19 -55°; C3-C4-C6-C7 -83° | 0.00 |
| 2 | C1-S2-C3-C4 90°; S2-C3-C4-N5 176°; C3-C4-N5-H19 179°; C3-C4-C6-C7 103° | 0.79 |
| 3 | C1-S2-C3-C4 -98°; S2-C3-C4-N5 57°; C3-C4-N5-H19 -64°; C3-C4-C6-C7 -81° | 0.88 |
| 4 | C1-S2-C3-C4 -92°; S2-C3-C4-N5 -63°; C3-C4-N5-H19 176°; C3-C4-C6-C7 76° | 0.97 |
| 5 | C1-S2-C3-C4 -168°; S2-C3-C4-N5 68°; C3-C4-N5-H19 -54°; C3-C4-C6-C7 -84° | 1.07 |

**C#C[C@@]12CC[C@@H](C(=O)OC)C[C@]13SCC[C@@H]3[C@H](Cl)CN[C@H]2NN**

| conformer | shape | relative energy (kcal/mol) |
| --- | --- | --- |
| 1 | C5-C6-C7-O8 115°; C6-C7-O9-C10 179°; N20-C21-N22-N23 -54°; C21-N22-N23-H46 28°; C2 on C3 axial; C21 on C3 equatorial; C7 on C6 equatorial; S13 on C12 axial; C16 on C12 equatorial | 0.00 |
| 2 | C5-C6-C7-O8 6°; C6-C7-O9-C10 -180°; N20-C21-N22-N23 -54°; C21-N22-N23-H46 -89°; C2 on C3 axial; C21 on C3 equatorial; C7 on C6 equatorial; S13 on C12 axial; C16 on C12 equatorial | 0.12 |
| 3 | C5-C6-C7-O8 -124°; C6-C7-O9-C10 180°; N20-C21-N22-N23 -54°; C21-N22-N23-H46 -89°; C2 on C3 axial; C21 on C3 equatorial; C7 on C6 equatorial; S13 on C12 axial; C16 on C12 equatorial | 1.10 |
| 4 | C5-C6-C7-O8 9°; C6-C7-O9-C10 -179°; N20-C21-N22-N23 54°; C21-N22-N23-H46 159°; C2 on C3 axial; C21 on C3 equatorial; C7 on C6 equatorial; S13 on C12 axial; C16 on C12 equatorial | 2.06 |